Computed tautomers (gas phase, 298.15 K, from a machine-learned potential, ±0.02 eV)

tautomer A,tautomer B,ΔH (A to B) (eV),ΔG (A to B) (eV)
CCc1ccc(NC(C)=O)nn1,CCc1ccc(=NC(C)=O)[nH]n1,0.165,0.190
CCc1ccc(NC(C)=O)nn1,CCc1ccc(N=C(C)O)nn1,0.221,0.262
CCc1ccc(NC(C)=O)nn1,C=C(O)N=c1ccc(CC)n[nH]1,1.196,1.242
CCc1ccc(NC(C)=O)nn1,C=C(O)Nc1ccc(CC)nn1,0.958,0.995